**Computed proton affinities of CN(C)c1cscc1S (isolated molecules, 298.15 K, ±2 kJ/mol)**

ion formed: atom; proton affinity (kJ/mol)
- C[NH+](C)c1cscc1S: N; 941.0